Tautomers, calculated (gas phase, 298.15 K, from a machine-learned potential, ±2 kJ/mol)

tautomer A	tautomer B	ΔH (A to B) (kJ/mol)	ΔG (A to B) (kJ/mol)
C=COC(C=CC(=C)O)CO	C=COC(C=CC(C)=O)CO	-49	-51
C=COC(C=CC(=C)O)S(C)=O	C=COC(C=CC(C)=O)S(C)=O	-46	-46
C=COC(C=CC(=C)O)c1ccncc1	C=COC(C=CC(C)=O)c1ccncc1	-40	-42
C=COC(C=CC(C)C)C=C(O)O	C=COC(C=CC(C)C)CC(=O)O	-96	-97
C=COC(C=CC(=N)O)C(=O)O	C=COC(C=CC(N)=O)C(=O)O	-56	-52
C=COC(=CCC(N)=O)C(=O)O	C=COC(C=CC(N)=O)C(=O)O	3	9
C=COC(C=CC(N)=O)=C(O)O	C=COC(C=CC(N)=O)C(=O)O	-74	-66
C=COC(=CC=C(N)O)C(=O)O	C=COC(C=CC(N)=O)C(=O)O	-70	-65
C=COC(C=CC(=N)O)COC	C=COC(C=CC(N)=O)COC	-46	-52
C=COC(C=CC(=N)O)c1ccc(F)cc1	C=COC(C=CC(N)=O)c1ccc(F)cc1	-47	-52
C=COC(C=CC(=N)O)c1ccc(N)cc1	C=COC(C=CC(N)=O)c1ccc(N)cc1	-45	-50